Calculated electron affinities of radicals (isolated molecules, 298.15 K, ±0.5 kcal/mol)

radical: anion, electron affinity (kcal/mol)
[NH]c1ccc(C(O)(O)CC2CCC2)cc1: [NH-]c1ccc(C(O)(O)CC2CCC2)cc1, 44.3
COCOC(=O)[C](N)C(F)(F)F: COCOC(=O)[C-](N)C(F)(F)F, 44.7
COCOC(=O)C([NH])C(F)(F)F: COCOC(=O)C([NH-])C(F)(F)F, 47.5
Nc1ccc(C([O])(O)CC2CCC2)cc1: Nc1ccc(C([O-])(O)CC2CCC2)cc1, 60.7
CC=CP([O])(=O)O: CC=CP(=O)([O-])O, 96.1